Conformers, calculated (gas phase, atoms numbered as in the SMILES, hydrogens last, from a machine-learned potential, ±0.4 kJ/mol):

C#CCOC(=O)c1cccc(C(=O)O)c1:

| conformer | shape | ΔE (kJ/mol) |
| --- | --- | --- |
| 1 | C2-C3-O4-C5 180°; C3-O4-C5-O6 0°; O4-C5-C7-C8 -180°; C10-C11-C12-O13 0°; C11-C12-O14-H22 180° | 0.00 |
| 2 | C2-C3-O4-C5 180°; C3-O4-C5-O6 0°; O4-C5-C7-C8 0°; C10-C11-C12-O13 0°; C11-C12-O14-H22 -180° | 0.36 |
| 3 | C2-C3-O4-C5 180°; C3-O4-C5-O6 0°; O4-C5-C7-C8 -180°; C10-C11-C12-O13 180°; C11-C12-O14-H22 -180° | 0.80 |
| 4 | C2-C3-O4-C5 -80°; C3-O4-C5-O6 -2°; O4-C5-C7-C8 178°; C10-C11-C12-O13 -1°; C11-C12-O14-H22 180° | 1.00 |
| 5 | C2-C3-O4-C5 -180°; C3-O4-C5-O6 0°; O4-C5-C7-C8 0°; C10-C11-C12-O13 -180°; C11-C12-O14-H22 -180° | 1.80 |

C#CCOC(=O)c1cccc(C=C)c1:

| conformer | shape | ΔE (kJ/mol) |
| --- | --- | --- |
| 1 | C2-C3-O4-C5 -180°; C3-O4-C5-O6 0°; O4-C5-C7-C8 0°; C10-C11-C12-C13 -179° | 0.00 |
| 2 | C2-C3-O4-C5 179°; C3-O4-C5-O6 0°; O4-C5-C7-C8 178°; C10-C11-C12-C13 173° | 0.08 |
| 3 | C2-C3-O4-C5 -179°; C3-O4-C5-O6 0°; O4-C5-C7-C8 0°; C10-C11-C12-C13 2° | 0.12 |
| 4 | C2-C3-O4-C5 179°; C3-O4-C5-O6 0°; O4-C5-C7-C8 180°; C10-C11-C12-C13 -4° | 0.29 |
| 5 | C2-C3-O4-C5 -80°; C3-O4-C5-O6 -2°; O4-C5-C7-C8 -2°; C10-C11-C12-C13 -177° | 1.36 |

C#CCOC(=O)c1cccc(CN)c1:

| conformer | shape | ΔE (kJ/mol) |
| --- | --- | --- |
| 1 | C2-C3-O4-C5 180°; C3-O4-C5-O6 0°; O4-C5-C7-C8 0°; C10-C11-C12-N13 -42°; C11-C12-N13-H23 175° | 0.00 |
| 2 | C2-C3-O4-C5 179°; C3-O4-C5-O6 0°; O4-C5-C7-C8 180°; C10-C11-C12-N13 -41°; C11-C12-N13-H23 175° | 0.28 |
| 3 | C2-C3-O4-C5 180°; C3-O4-C5-O6 0°; O4-C5-C7-C8 179°; C10-C11-C12-N13 -50°; C11-C12-N13-H23 177° | 0.43 |
| 4 | C2-C3-O4-C5 -179°; C3-O4-C5-O6 0°; O4-C5-C7-C8 0°; C10-C11-C12-N13 -91°; C11-C12-N13-H23 -59° | 1.23 |
| 5 | C2-C3-O4-C5 180°; C3-O4-C5-O6 0°; O4-C5-C7-C8 180°; C10-C11-C12-N13 -90°; C11-C12-N13-H23 -58° | 1.30 |

C#CCOC(=O)c1cccc(Cl)c1:

| conformer | shape | ΔE (kJ/mol) |
| --- | --- | --- |
| 1 | C2-C3-O4-C5 180°; C3-O4-C5-O6 0°; O4-C5-C7-C8 -180° | 0.00 |
| 2 | C2-C3-O4-C5 -179°; C3-O4-C5-O6 0°; O4-C5-C7-C8 0° | 0.20 |
| 3 | C2-C3-O4-C5 -81°; C3-O4-C5-O6 -2°; O4-C5-C7-C8 178° | 1.09 |